## Bonds broken and formed (calculated, isolated molecules, 298.15 K, bond dissociation enthalpies in kJ/mol, ±2 kJ/mol)

C=CC1CCC(NC(C)=O)C1 + OO -> C=CC1CCC(O)C1 + CC(=O)NO: ΔH -84.1 kJ/mol
  broken: C-N in C=CC1CCC(NC(C)=O)C1 389.1, O-O in OO 209.5
  formed: C-O in C=CC1CCC(O)C1 388.6, N-O in CC(=O)NO 294.1

C=CCC1CCC(CF)C1 + BrBr -> C=CCBr + FCC1CCC(Br)C1: ΔH -34.0 kJ/mol
  broken: C-C in C=CCC1CCC(CF)C1 300.5, Br-Br in BrBr 192.5
  formed: C-Br in C=CCBr 234.9, C-Br in FCC1CCC(Br)C1 292.1

C=CCC1CCCC1 + OO -> O + C=CCC1(O)CCCC1: ΔH -288.5 kJ/mol
  broken: H-C in C=CCC1CCCC1 397.6, O-O in OO 209.5
  formed: H-O in O 496.4, C-O in C=CCC1(O)CCCC1 399.2

CC(=O)C1CCC(C=O)C1 + O -> CC(=O)O + O=CC1CCCC1: ΔH -26.6 kJ/mol
  broken: C-C in CC(=O)C1CCC(C=O)C1 339.8, O-H in O 496.4
  formed: C-O in CC(=O)O 457.5, C-H in O=CC1CCCC1 405.3